Computed bond dissociation enthalpies (gas phase, 298.15 K, some bonds left out, from a machine-learned potential, ±2 kJ/mol)

**CCCC(N)(O)c1cccs1**

| bond | radicals formed | bond dissociation enthalpy (kJ/mol) |
| --- | --- | --- |
| C-C | [CH2]CC + N[C](O)c1cccs1 | 308.5 |
| C-N | CCC[C](O)c1cccs1 + amino radical, [NH2] | 314.9 |
| C-O | CCC[C](N)c1cccs1 + hydroxyl radical, [OH] | 340.9 |
| C-C | methyl radical, [CH3] + [CH2]CC(N)(O)c1cccs1 | 374.9 |
| C-C | ethyl radical, [CH2]C + [CH2]C(N)(O)c1cccs1 | 378.6 |
| C-H | C[CH]CC(N)(O)c1cccs1 + hydrogen atom, [H] | 411.9 |
| C-H | CC[CH]C(N)(O)c1cccs1 + hydrogen atom, [H] | 418.7 |
| C-H | [CH2]CCC(N)(O)c1cccs1 + hydrogen atom, [H] | 424.3 |
| N-H | CCCC([NH])(O)c1cccs1 + hydrogen atom, [H] | 430.4 |
| C-C | CCC[C](N)O + [c]1cccs1 | 436.8 |
| O-H | CCCC(N)([O])c1cccs1 + hydrogen atom, [H] | 442.8 |
| C-H | CCCC(N)(O)c1c[c]cs1 + hydrogen atom, [H] | 482.2 |
| C-H | CCCC(N)(O)c1[c]ccs1 + hydrogen atom, [H] | 484.2 |
| C-H | CCCC(N)(O)c1cc[c]s1 + hydrogen atom, [H] | 490.8 |

**COc1nc2ccc(C(=O)O)cc2[nH]1**

| bond | radicals formed | bond dissociation enthalpy (kJ/mol) |
| --- | --- | --- |
| C-O | methyl radical, [CH3] + [O]c1nc2ccc(C(=O)O)cc2[nH]1 | 257.5 |
| N-H | COC1=Nc2ccc(C(=O)O)cc2[N]1 + hydrogen atom, [H] | 400.9 |
| C-H | [CH2]Oc1nc2ccc(C(=O)O)cc2[nH]1 + hydrogen atom, [H] | 418.3 |
| C-C | COc1nc2cc[c]cc2[nH]1 + O=[C]O | 455.1 |
| O-H | COc1nc2ccc(C([O])=O)cc2[nH]1 + hydrogen atom, [H] | 456.0 |
| C-O | COc1nc2ccc([C]=O)cc2[nH]1 + hydroxyl radical, [OH] | 457.0 |
| C-O | methoxy radical, C[O] + O=C(O)c1ccc2n[c][nH]c2c1 | 470.6 |
| C-H | COc1nc2c[c]c(C(=O)O)cc2[nH]1 + hydrogen atom, [H] | 477.4 |
| C-H | COc1nc2[c]cc(C(=O)O)cc2[nH]1 + hydrogen atom, [H] | 480.5 |
| C-H | COc1nc2ccc(C(=O)O)[c]c2[nH]1 + hydrogen atom, [H] | 480.6 |

**O=Cc1cnc(Br)cn1**

| bond | radicals formed | bond dissociation enthalpy (kJ/mol) |
| --- | --- | --- |
| C-Br | O=Cc1cn[c]cn1 + bromine atom, [Br] | 322.7 |
| C-H | O=[C]c1cnc(Br)cn1 + hydrogen atom, [H] | 390.4 |
| C-C | formyl radical, [CH]=O + Brc1cn[c]cn1 | 391.9 |
| C-H | O=Cc1cnc(Br)[c]n1 + hydrogen atom, [H] | 457.8 |
| C-H | O=Cc1[c]nc(Br)cn1 + hydrogen atom, [H] | 460.7 |

**NC(=O)C1CCC(F)C1**

| bond | radicals formed | bond dissociation enthalpy (kJ/mol) |
| --- | --- | --- |
| C-C | N[C]=O + FC1C[CH]CC1 | 355.5 |
| C-H | NC(=O)[C]1CCC(F)C1 + hydrogen atom, [H] | 379.8 |
| C-H | NC(=O)C1[CH]CC(F)C1 + hydrogen atom, [H] | 408.2 |
| C-H | NC(=O)C1C[CH]C(F)C1 + hydrogen atom, [H] | 409.8 |
| C-H | NC(=O)C1[CH]C(F)CC1 + hydrogen atom, [H] | 411.1 |
| C-N | amino radical, [NH2] + O=[C]C1CCC(F)C1 | 414.4 |
| C-H | NC(=O)C1CC[C](F)C1 + hydrogen atom, [H] | 419.0 |
| N-H | [NH]C(=O)C1CCC(F)C1 + hydrogen atom, [H] | 470.6 |
| C-F | NC(=O)C1C[CH]CC1 + fluorine atom, [F] | 478.1 |

**O=C(CCc1ccccc1)OCBr**

| bond | radicals formed | bond dissociation enthalpy (kJ/mol) |
| --- | --- | --- |
| C-Br | [CH2]OC(=O)CCc1ccccc1 + bromine atom, [Br] | 286.1 |
| C-C | [CH2]C(=O)OCBr + benzyl radical, [CH2]c1ccccc1 | 311.6 |
| C-O | [O]C(=O)CCc1ccccc1 + [CH2]Br | 364.8 |
| C-H | O=C(C[CH]c1ccccc1)OCBr + hydrogen atom, [H] | 373.7 |
| C-H | O=C([CH]Cc1ccccc1)OCBr + hydrogen atom, [H] | 393.1 |
| C-C | O=[C]OCBr + [CH2]Cc1ccccc1 | 401.5 |
| C-O | O=[C]CCc1ccccc1 + [O]CBr | 405.1 |
| C-H | O=C(CCc1ccccc1)O[CH]Br + hydrogen atom, [H] | 417.0 |
| C-C | [CH2]CC(=O)OCBr + phenyl radical, [c]1ccccc1 | 432.0 |
| C-H | O=C(CCc1[c]cccc1)OCBr + hydrogen atom, [H] | 470.0 |
| C-H | O=C(CCc1c[c]ccc1)OCBr + hydrogen atom, [H] | 471.0 |
| C-H | O=C(CCc1cc[c]cc1)OCBr + hydrogen atom, [H] | 472.4 |

**C=C(C)CC(C)OC(=O)CC1CCC1**

| bond | radicals formed | bond dissociation enthalpy (kJ/mol) |
| --- | --- | --- |
| C-C | [CH2]C(=C)C + C[CH]OC(=O)CC1CCC1 | 320.1 |
| C-C | [CH2]C(=O)OC(C)CC(=C)C + [CH]1CCC1 | 369.4 |
| C-H | [CH2]C(=C)CC(C)OC(=O)CC1CCC1 + hydrogen atom, [H] | 371.3 |
| C-H | C=C(C)[CH]C(C)OC(=O)CC1CCC1 + hydrogen atom, [H] | 373.6 |
| C-C | C=C(C)C[CH]OC(=O)CC1CCC1 + methyl radical, [CH3] | 378.7 |
| C-O | C=C(C)C[CH]C + [O]C(=O)CC1CCC1 | 382.1 |
| C-C | C=C(C)CC(C)O[C]=O + [CH2]C1CCC1 | 389.2 |
| C-H | C=C(C)CC(C)OC(=O)[CH]C1CCC1 + hydrogen atom, [H] | 393.5 |
| C-H | C=C(C)CC(C)OC(=O)C[C]1CCC1 + hydrogen atom, [H] | 410.4 |
| C-H | C=C(C)C[C](C)OC(=O)CC1CCC1 + hydrogen atom, [H] | 414.0 |
| C-H | C=C(C)CC(C)OC(=O)CC1C[CH]C1 + hydrogen atom, [H] | 418.2 |
| C-C | C=[C]C + [CH2]C(C)OC(=O)CC1CCC1 | 418.7 |
| C-C | C=[C]CC(C)OC(=O)CC1CCC1 + methyl radical, [CH3] | 418.8 |
| C-H | C=C(C)CC(C)OC(=O)CC1[CH]CC1 + hydrogen atom, [H] | 422.4 |
| C-O | C=C(C)CC(C)[O] + O=[C]CC1CCC1 | 424.8 |
| C-H | [CH2]C(CC(=C)C)OC(=O)CC1CCC1 + hydrogen atom, [H] | 430.0 |
| C-H | [CH]=C(C)CC(C)OC(=O)CC1CCC1 + hydrogen atom, [H] | 468.3 |

**C=CCOC(C=C)C(=O)O**

| bond | radicals formed | bond dissociation enthalpy (kJ/mol) |
| --- | --- | --- |
| C-O | C=CC[O] + C=C[CH]C(=O)O | 274.5 |
| C-C | C=C[CH]OCC=C + O=[C]O | 298.7 |
| C-O | allyl radical, [CH2]C=C + C=CC([O])C(=O)O | 300.0 |
| C-H | C=CCO[C](C=C)C(=O)O + hydrogen atom, [H] | 319.9 |
| C-H | C=C[CH]OC(C=C)C(=O)O + hydrogen atom, [H] | 341.6 |
| C-C | C=CCO[CH]C(=O)O + vinyl radical, [CH]=C | 370.4 |
| C-C | vinyl radical, [CH]=C + [CH2]OC(C=C)C(=O)O | 412.2 |
| C-O | C=CCOC([C]=O)C=C + hydroxyl radical, [OH] | 452.6 |
| C-H | C=[C]COC(C=C)C(=O)O + hydrogen atom, [H] | 457.8 |
| C-H | C=[C]C(OCC=C)C(=O)O + hydrogen atom, [H] | 464.8 |
| C-H | [CH]=CCOC(C=C)C(=O)O + hydrogen atom, [H] | 467.1 |
| C-H | [CH]=CC(OCC=C)C(=O)O + hydrogen atom, [H] | 469.6 |

**COC(=O)C(CBr)C(=O)NCCO**

| bond | radicals formed | bond dissociation enthalpy (kJ/mol) |
| --- | --- | --- |
| C-Br | [CH2]C(C(=O)NCCO)C(=O)OC + bromine atom, [Br] | 299.4 |
| C-C | COC(=O)[CH]C(=O)NCCO + [CH2]Br | 339.1 |
| C-C | COC(=O)[CH]CBr + O=[C]NCCO | 342.3 |
| C-C | [CH2]NC(=O)C(CBr)C(=O)OC + [CH2]O | 344.2 |
| C-C | CO[C]=O + O=C([CH]CBr)NCCO | 363.9 |
| C-H | COC(=O)[C](CBr)C(=O)NCCO + hydrogen atom, [H] | 369.9 |
| C-O | methyl radical, [CH3] + [O]C(=O)C(CBr)C(=O)NCCO | 383.0 |
| C-H | COC(=O)C(CBr)C(=O)NC[CH]O + hydrogen atom, [H] | 389.3 |
| C-H | COC(=O)C(CBr)C(=O)N[CH]CO + hydrogen atom, [H] | 399.5 |
| C-O | [CH2]CNC(=O)C(CBr)C(=O)OC + hydroxyl radical, [OH] | 406.0 |
| C-H | COC(=O)C([CH]Br)C(=O)NCCO + hydrogen atom, [H] | 420.1 |
| C-H | [CH2]OC(=O)C(CBr)C(=O)NCCO + hydrogen atom, [H] | 420.4 |
| C-N | COC(=O)C(CBr)C([NH])=O + [CH2]CO | 426.4 |
| C-N | COC(=O)C([C]=O)CBr + [NH]CCO | 426.4 |
| C-O | methoxy radical, C[O] + O=[C]C(CBr)C(=O)NCCO | 429.0 |
| O-H | COC(=O)C(CBr)C(=O)NCC[O] + hydrogen atom, [H] | 449.0 |
| N-H | COC(=O)C(CBr)C(=O)[N]CCO + hydrogen atom, [H] | 467.4 |